Computed geometry and vibrations (gas phase, Å, at the energy minimum)

**C=C(C)/N=C/C=C/Oc1ccccc1, C12H13NO**

27
C12H13NO
H -1.01 -1.60 -1.71
C 3.22 0.90 4.30
N 2.47 0.60 2.00
H -4.09 1.20 -4.37
C 2.81 -0.04 3.21
H 4.04 1.53 3.95
H -2.31 2.26 -3.00
H 3.14 -1.83 4.26
C -0.19 0.49 -0.39
H 2.39 1.57 4.56
C -1.59 0.39 -2.26
C -3.57 -0.80 -3.78
H -4.35 -1.26 -4.37
C 0.98 0.83 0.16
C -2.44 1.19 -3.02
C -1.70 -0.99 -2.27
C 2.83 -1.37 3.33
H -0.88 -0.19 0.08
H -2.80 -2.66 -3.04
C -2.71 -1.58 -3.03
O -0.61 1.05 -1.55
C 1.37 0.28 1.44
H 0.68 -0.43 1.92
C -3.43 0.59 -3.78
H 2.58 -2.01 2.50
H 1.65 1.52 -0.33
H 3.53 0.36 5.19

Harmonic vibrations (cm^-1): 28, 38, 48, 78, 128, 173, 183, 207, 226, 252, 331, 367, 397, 420, 466, 506, 522, 541, 584, 623, 634, 704, 748, 770, 838, 840, 864, 866, 886, 914, 958, 981, 983, 1002, 1005, 1018, 1027, 1044, 1073, 1099, 1164, 1174, 1186, 1191, 1255, 1285, 1299, 1325, 1341, 1355, 1395, 1417, 1439, 1483, 1492, 1499, 1530, 1641, 1645, 1667, 1674, 1708, 3024, 3042, 3109, 3142, 3155, 3162, 3187, 3194, 3204, 3209, 3210, 3216, 3249
Zero-point energy: 578.0 kJ/mol
Entropy at 298.15 K (vibrations below 60 cm^-1 counted as 60): 484.7 J/(mol K)
Rotational constants (GHz): 2.663, 0.204, 0.192

**C=C(C)/N=C/C=C\Oc1ccccc1, C12H13NO**

27
C12H13NO
H -3.10 4.10 -0.69
C -1.78 2.42 -0.77
H 1.28 -5.40 1.47
C -2.10 3.76 -0.94
H 1.45 2.50 -1.78
O -0.10 0.68 -0.93
H 0.88 -1.10 0.61
C 0.46 2.87 -1.55
H -1.67 -2.25 -0.78
H 2.47 -4.50 0.56
C 0.13 -1.86 0.36
C -1.15 4.66 -1.40
H 0.88 4.91 -2.07
C -0.50 1.98 -1.09
C 1.97 -4.56 1.52
C 1.21 -3.30 1.80
H -2.51 1.72 -0.37
C -0.93 -1.50 -0.55
C 0.13 4.21 -1.70
C 1.42 -2.53 2.87
C -1.05 -0.29 -1.11
H -1.86 -0.02 -1.77
H 2.71 -4.75 2.30
H -1.41 5.70 -1.53
N 0.19 -3.04 0.87
H 0.81 -1.65 3.06
H 2.17 -2.79 3.60

Harmonic vibrations (cm^-1): 23, 39, 42, 79, 119, 170, 180, 201, 217, 277, 343, 396, 419, 446, 465, 509, 528, 561, 584, 622, 695, 705, 750, 769, 809, 840, 859, 868, 892, 915, 957, 982, 984, 1002, 1010, 1016, 1026, 1040, 1052, 1074, 1099, 1172, 1187, 1191, 1245, 1279, 1299, 1323, 1353, 1357, 1407, 1439, 1444, 1483, 1492, 1499, 1530, 1640, 1644, 1658, 1674, 1702, 3042, 3071, 3108, 3141, 3156, 3178, 3187, 3194, 3204, 3209, 3215, 3219, 3250
Zero-point energy: 578.7 kJ/mol
Entropy at 298.15 K (vibrations below 60 cm^-1 counted as 60): 483.2 J/(mol K)
Rotational constants (GHz): 2.070, 0.233, 0.225

**CC(=O)OCCCCC1CC1, C9H16O2**

27
C9H16O2
C -1.22 1.66 3.84
C 0.64 1.52 -2.96
H 1.83 -0.39 -1.45
H 0.52 -2.49 0.41
H -1.94 1.84 4.63
H -0.17 0.43 -0.20
C 0.43 -1.44 0.70
O -0.49 -0.01 2.36
C 0.31 0.06 -2.87
H -1.50 -1.67 1.66
H 0.92 -1.79 -1.99
H -0.22 1.89 4.20
H -1.42 2.30 2.99
H -0.13 -2.01 2.71
H -1.09 -0.96 -0.74
C 0.82 -0.74 -1.71
H -0.67 -0.22 -3.23
O -1.93 -0.64 3.97
C -0.08 -0.62 -0.48
C -0.48 -1.37 1.90
H -0.10 2.20 -3.34
C 1.27 0.54 -3.92
H 1.43 -1.10 0.98
C -1.28 0.22 3.43
H 1.27 1.93 -2.18
H 2.31 0.31 -3.78
H 0.94 0.57 -4.95

Harmonic vibrations (cm^-1): 32, 36, 41, 58, 101, 118, 134, 183, 209, 262, 294, 366, 426, 435, 511, 608, 647, 742, 781, 795, 833, 846, 902, 917, 946, 961, 986, 1034, 1044, 1068, 1072, 1074, 1075, 1107, 1121, 1140, 1190, 1203, 1226, 1242, 1260, 1290, 1293, 1322, 1336, 1363, 1400, 1414, 1429, 1433, 1473, 1482, 1483, 1488, 1490, 1510, 1518, 1520, 1798, 3011, 3022, 3033, 3049, 3057, 3066, 3071, 3090, 3111, 3140, 3141, 3145, 3152, 3181, 3226, 3239
Zero-point energy: 626.9 kJ/mol
Entropy at 298.15 K (vibrations below 60 cm^-1 counted as 60): 477.6 J/(mol K)
Rotational constants (GHz): 2.513, 0.363, 0.330

**CCc1ccc(N)o1, C6H9NO**

17
C6H9NO
H -1.19 -2.73 0.56
H 0.08 2.24 -0.77
H -0.90 -0.31 1.84
O 0.31 -0.40 -1.20
C -0.17 -1.66 -1.05
H 1.60 1.70 -0.12
H 0.55 3.35 1.40
C 0.19 2.33 1.38
H -0.89 2.35 1.54
H -0.20 -3.43 -1.97
H 0.80 -2.32 -2.67
H 0.64 1.78 2.20
C 0.52 1.67 0.05
C 0.05 0.27 -0.02
C -0.58 -0.56 0.84
N -0.08 -2.46 -2.18
C -0.73 -1.83 0.18

Harmonic vibrations (cm^-1): 63, 158, 174, 185, 258, 301, 338, 476, 613, 640, 650, 695, 741, 775, 797, 830, 953, 994, 1016, 1024, 1096, 1114, 1117, 1214, 1256, 1287, 1304, 1381, 1417, 1446, 1498, 1507, 1518, 1625, 1655, 1684, 3031, 3046, 3062, 3121, 3128, 3257, 3270, 3548, 3652
Zero-point energy: 376.3 kJ/mol
Entropy at 298.15 K (vibrations below 60 cm^-1 counted as 60): 367.9 J/(mol K)
Rotational constants (GHz): 6.047, 1.268, 1.064